# Conformers (calculated, isolated molecules, atoms numbered as in the SMILES, hydrogens last, machine-learned potential, ±0.4 kJ/mol)

## O=[N+]([O-])[C@@H]1C[C@@H](O)S[C@H]1OCc1ccccc1

conformer: shape | relative energy (kJ/mol)
1: O1-N2-C4-C5 63°; C5-C6-O7-H22 162°; S8-C9-O10-C11 -74°; C9-O10-C11-C12 -64°; O10-C11-C12-C13 132° | 0.0
2: O1-N2-C4-C5 57°; C5-C6-O7-H22 160°; S8-C9-O10-C11 -77°; C9-O10-C11-C12 -65°; O10-C11-C12-C13 -43° | 0.2
3: O1-N2-C4-C5 -109°; C5-C6-O7-H22 160°; S8-C9-O10-C11 -71°; C9-O10-C11-C12 -174°; O10-C11-C12-C13 -131° | 5.1
4: O1-N2-C4-C5 58°; C5-C6-O7-H22 157°; S8-C9-O10-C11 -168°; C9-O10-C11-C12 60°; O10-C11-C12-C13 -121° | 5.9
5: O1-N2-C4-C5 -94°; C5-C6-O7-H22 169°; S8-C9-O10-C11 70°; C9-O10-C11-C12 91°; O10-C11-C12-C13 34° | 8.0

## O=[N+]([O-])[C@@H]1C[C@H](O)S[C@@H]1OCc1ccccc1

1: O1-N2-C4-C5 11°; C5-C6-O7-H22 -59°; S8-C9-O10-C11 76°; C9-O10-C11-C12 63°; O10-C11-C12-C13 49°; hydrogen bond O7-H···O10 2.12 Å | 0.0
2: O1-N2-C4-C5 179°; C5-C6-O7-H22 -63°; S8-C9-O10-C11 77°; C9-O10-C11-C12 179°; O10-C11-C12-C13 -37° | 6.2
3: O1-N2-C4-C5 -4°; C5-C6-O7-H22 -68°; S8-C9-O10-C11 94°; C9-O10-C11-C12 -67°; O10-C11-C12-C13 104° | 9.7
4: O1-N2-C4-C5 172°; C5-C6-O7-H22 -66°; S8-C9-O10-C11 114°; C9-O10-C11-C12 -63°; O10-C11-C12-C13 123° | 9.9